Electron affinities of radicals (computed, isolated molecules, 298.15 K, ±2 kJ/mol)

radical,anion,electron affinity (kJ/mol)
O=C[C]1CCC(c2ccc(F)cc2)C1=O,O=C[C-]1CCC(c2ccc(F)cc2)C1=O,289.0
O=CC1CC[C](c2ccc(F)cc2)C1=O,O=CC1CC[C-](c2ccc(F)cc2)C1=O,231.9
O=C[C]1CCCC1=O,O=C[C-]1CCCC1=O,262.4
O=CC1CC[CH]C1=O,O=CC1CC[CH-]C1=O,200.0
[C]#CC1CC(C#N)CCC1=O,[C-]#CC1CC(C#N)CCC1=O,359.5
C#C[C]1CC(C#N)CCC1=O,C#C[C-]1CC(C#N)CCC1=O,233.9
C#CC1C[C](C#N)CCC1=O,C#CC1C[C-](C#N)CCC1=O,181.7
C#CC1CC(C#N)C[CH]C1=O,C#CC1CC(C#N)C[CH-]C1=O,225.3